Relaxed molecules, calculated positions (pm). Atoms in the order of the SMILES, hydrogens last

## CC(=O)O[C@H](N)CN

Angles: C1–C2–O3 125°, C1–C2–O4 111°, O3–C2–O4 124°, C2–O4–C5 117°, O4–C5–N6 110°, O4–C5–C7 108°, N6–C5–C7 111°, C5–C7–N8 109°

atom x y z
C1 -170.8 -49.2 219.1
C2 -133.4 -57.0 73.9
O3 -211.5 -72.6 -16.8
O4 -0.7 -45.4 57.6
C5 50.1 -58.5 -80.3
N6 184.4 -102.4 -77.8
C7 39.1 77.1 -147.0
N8 125.7 172.4 -77.8
H9 -130.9 42.1 262.8
H10 -126.6 -133.1 272.3
H11 -278.7 -51.7 228.9
H12 -13.9 -131.2 -129.8
H13 243.8 -30.2 -39.6
H14 195.4 -187.9 -25.4
H15 74.5 66.3 -249.4
H16 -66.2 105.9 -149.8
H17 84.7 198.2 10.9
H18 134.8 257.2 -131.9

## CC(=O)/C=C/[C@H]1C[C@@H]1[Si](C)(C)C

Angles: C1–C2–O3 121°, C1–C2–C4 119°, O3–C2–C4 120°, C2–C4–C5 124°, C4–C5–C6 126°, C5–C6–C7 119°, C5–C6–C8 122°, C7–C6–C8 60°, C6–C7–C8 60°, C6–C8–C7 60°, C6–C8–Si9 121°, C7–C8–Si9 121°, C8–Si9–C10 109°, C8–Si9–C11 109°, C8–Si9–C12 109°, C10–Si9–C11 110°, C10–Si9–C12 110°, C11–Si9–C12 110°

atom x y z
C1 386.5 -287.1 83.1
C2 289.9 -217.8 176.1
O3 303.8 -224.4 296.9
C4 176.9 -141.2 119.6
C5 152.5 -128.9 -11.5
C6 37.9 -58.1 -72.1
C7 -95.8 -127.8 -78.1
C8 -77.6 -6.6 10.4
Si9 -160.7 154.8 -29.9
C10 -340.3 143.7 20.0
C11 -147.9 186.6 -213.7
C12 -76.8 292.5 64.1
H13 462.2 -336.9 142.8
H14 334.5 -360.3 21.5
H15 434.0 -215.3 16.4
H16 113.5 -94.4 193.7
H17 220.3 -175.9 -81.9
H18 63.2 -1.4 -160.9
H19 -153.6 -117.9 -169.0
H20 -102.3 -224.2 -29.6
H21 -71.2 -30.8 115.9
H22 -391.0 63.7 -34.1
H23 -393.2 236.9 -0.8
H24 -349.9 123.1 126.7
H25 -204.2 276.3 -240.0
H26 -188.6 104.2 -272.6
H27 -44.7 202.7 -244.9
H28 -122.1 389.1 41.4
H29 -84.5 276.8 171.8
H30 29.2 298.4 38.9